**Computed bonds broken and formed (gas phase, 298.15 K, bond dissociation enthalpies in kcal/mol, ±0.4 kcal/mol)**

OCCP + hydrogen, [H][H] → water, O + CCP
Broken: O-C in OCCP 92.5, H-H in hydrogen, [H][H] 104.1
Formed: O-H in water, O 118.6, C-H in CCP 99.5
ΔH = 196.6 - 218.1 = -21.5 kcal/mol